## Molecules in contact (calculated, gas phase, best geometry found, against the relaxed molecules far apart, ±0.004 eV)

pair	interaction energy (eV)
O=C(Br)CCCl with CF	-0.144